# Geometry, computed (isolated molecules, Å, at the energy minimum)

48
C12H29N3O2SSi
H 0.5740 -0.9994 1.5930
H -0.5632 -2.5433 0.4894
Si -1.6735 0.7505 -1.0335
O 2.8423 -1.5780 1.3720
C -1.6079 0.5930 -2.8991
N 4.4941 0.2758 1.6602
H -0.6218 0.8302 -3.3025
H -3.1609 -3.6216 -1.8237
H -2.0294 -4.3176 -0.8686
O 4.2790 -0.8490 -0.5239
H -4.1012 1.1283 -0.9808
H -3.5471 0.6158 0.6097
C -1.0165 0.2935 2.1760
C 1.7005 1.3403 2.5406
H -2.3173 1.2965 -3.3406
H 2.0123 0.4411 3.0748
C 1.1701 0.9962 1.1492
C 0.0884 -0.1028 1.1938
H -2.0598 3.1546 -1.2132
H 4.4083 -0.0748 2.6033
C -3.4279 0.4437 -0.4605
H 0.6989 1.9012 0.7551
C 2.2938 0.7142 0.1380
H 1.2163 1.2426 -1.6082
C -1.3054 2.5651 -0.6858
H 2.5529 2.0149 2.4748
H -1.3665 2.8327 0.3688
C -1.2294 -1.8241 -0.0150
C -0.4618 -0.5029 -0.2058
H 5.4435 0.2255 1.3178
H -0.9584 -2.6316 -1.8567
H -1.8810 -0.4115 -3.2182
H 0.3821 -1.0354 -2.1426
H -1.8421 -0.4138 2.1556
H -0.3316 2.8837 -1.0600
H -1.4191 1.2821 1.9491
C 0.7304 -0.8009 -1.1356
H -3.7428 -0.5755 -0.6835
N -1.7396 -2.3487 -1.2759
H 2.5262 0.1127 -1.9193
H -0.6427 0.3152 3.1978
C 1.7194 0.3497 -1.2283
H 0.9330 1.8292 3.1356
H 2.9209 1.6036 0.0467
N -2.5810 -3.4764 -1.0095
H 1.2508 -1.6917 -0.7632
S 3.4917 -0.5387 0.6306
H -2.1010 -1.6942 0.6219
SMILES: C[C@@H]1[C@@H](C)[C@@](CNN)([Si](C)(C)C)CC[C@@H]1S(N)(=O)=O

48
C12H29N3O2SSi
N 2.4375 2.2180 0.5095
C -1.0678 1.9325 0.9878
H -1.6065 -2.2224 0.2669
H 0.1064 -1.8813 -1.2003
H -3.3776 -1.6543 -2.5183
H 1.4432 -3.0072 0.5670
H -0.3986 2.3218 1.7519
H 2.9500 3.5690 1.8630
H -2.8401 2.0507 -0.9042
S -1.4639 -1.0090 -3.4539
C 0.8118 0.3015 0.4082
H -1.6599 2.4817 -2.1416
H 3.9148 2.2538 1.8884
H 2.3396 -0.9787 -0.4649
C -2.2164 1.6521 -1.6999
H 1.1828 -3.2418 2.2925
H -1.8259 -0.1708 -0.6365
H -2.2857 -1.0854 1.4303
H 2.4604 -2.1663 1.7369
H 2.0116 0.4797 -1.3836
C -0.2837 1.2552 -0.1362
H 0.0227 0.6475 -2.9077
H -1.6419 -2.6257 1.9835
Si 0.2097 -1.0907 1.6023
H -1.6477 2.7745 0.6195
H -1.7592 1.2349 1.4662
H -2.3136 -2.9256 -2.7532
C 0.6008 -1.0612 -1.7279
H -0.4753 0.3956 3.4967
H 0.2495 2.0454 -0.6779
O -2.3054 -0.0979 -4.1646
C -1.2506 0.5986 -1.1552
C -1.4886 -1.8124 1.2695
N 3.4298 2.9031 1.2723
H 2.9099 1.8954 -0.3224
C 1.5382 -0.3154 -0.7965
H -2.8688 1.2519 -2.4682
C 1.4422 -2.5014 1.5331
H 2.6388 0.3895 1.5662
H 1.1676 -0.2028 3.7364
O -0.6030 -1.8985 -4.1703
C -0.4574 -0.1055 -2.2719
H -0.2066 -1.2659 4.0149
C 0.1755 -0.4703 3.3718
N -2.4139 -1.9561 -2.4867
C 1.8541 1.0905 1.2293
H 1.1536 -1.5000 -2.5555
H 1.4077 1.5038 2.1334
SMILES: C[C@@H]1[C@@H](C)[C@@](CNN)([Si](C)(C)C)CC[C@H]1S(N)(=O)=O

48
C12H29N3O2SSi
H -3.4047 -2.7501 0.3939
N -1.1667 3.5326 1.8125
H -1.4142 1.3494 -1.4681
H 0.6118 1.3557 -2.8545
H -0.3763 1.0641 2.1488
N -1.3664 2.4117 0.9518
H -3.8463 -0.6650 2.5750
H -0.1721 3.6865 1.9654
H 1.4672 -0.8770 -2.2651
H 0.6619 1.7940 0.9332
C -3.6883 0.2712 -0.4416
C -2.3955 -2.3627 0.2406
H 1.0132 1.9709 -1.2628
H -0.9585 -0.2778 -1.8853
O 4.0001 1.2640 -1.3140
H 2.2017 0.4142 0.3924
C 2.9038 -1.5632 0.0138
C -2.8513 -0.2471 2.4071
C 0.6067 -1.3701 1.8199
H 1.1112 -2.3311 1.8878
H 0.1770 -1.7623 -0.2365
H 4.2895 -0.7476 -3.7672
O 2.9446 1.2533 -3.5705
H -3.7257 1.3479 -0.2784
H -2.1272 -2.5605 -0.7993
C 0.6895 1.0787 -1.8053
H -3.5366 0.0854 -1.5054
S 3.2691 0.5910 -2.3442
H -0.3707 -1.4891 2.2821
C 1.8668 -0.4588 -0.1739
C -0.6542 0.5886 -1.2858
H -2.9014 0.8223 2.6145
H -1.3421 2.7833 0.0123
H 2.9664 -1.8639 1.0558
N 4.1004 -0.7695 -2.7746
H -1.5696 3.2975 2.7100
Si -2.3681 -0.5245 0.6187
H 1.1718 -0.6547 2.4199
H 4.9445 -0.8705 -2.2298
C -0.6253 0.1759 0.1964
H 3.8954 -1.2227 -0.2711
H -1.7201 -2.9373 0.8749
C 1.7347 -0.0208 -1.6382
C 0.4821 -0.8994 0.3683
C -0.3447 1.3817 1.1045
H 2.6555 -2.4416 -0.5846
H -2.1776 -0.7076 3.1288
H -4.6613 -0.1451 -0.1721
SMILES: C[C@@H]1[C@@H](C)[C@](CNN)([Si](C)(C)C)CC[C@H]1S(N)(=O)=O

47
C17H26N4
H -1.5870 -2.4898 -2.9327
C -1.1660 -0.7066 -1.6686
C 2.2910 1.5178 2.9870
H -2.4937 0.9027 -2.6020
C -0.8253 2.2027 2.9770
H 2.0206 1.3157 4.0220
C -3.4696 -1.4580 -1.2256
N -2.1340 -1.1971 -0.7111
H 2.7807 2.4872 2.9205
C -1.2687 -0.4801 -3.8518
H 1.2878 0.1590 -2.6833
H 0.1678 0.0415 4.2534
C 2.9824 0.3670 2.2919
N -0.2405 1.0098 2.3894
H -3.9347 -0.5963 -1.7184
H -0.1460 2.0570 -3.3646
C 2.0210 -0.9473 0.5421
H 1.0645 2.0879 1.2173
H -3.4413 -2.2779 -1.9404
H -1.8715 2.0158 3.2117
C -0.3926 1.5170 -2.4498
H 1.5327 1.3326 -1.3957
H -2.1904 -0.5379 0.0562
H 0.3134 -2.1230 0.0956
H -0.7718 3.0254 2.2649
N 4.1343 -0.2602 2.3636
H -0.7134 2.2518 -1.7072
C -0.3468 -0.1213 3.2967
H -0.2532 0.3123 -0.0633
C 1.1070 1.2717 1.9422
H 3.4960 -2.4380 0.0157
H 0.1039 -2.0035 -2.9651
C 3.2720 -1.5954 0.6593
H 0.0658 -1.0131 2.8290
H -2.1629 -0.6603 -4.4455
H -1.3993 -0.3018 3.5092
H -0.3161 2.5108 3.9016
C 0.7822 0.7123 -1.8859
H -4.1097 -1.7669 -0.4020
C 0.9616 -1.4034 -0.4143
C 0.0988 -0.2617 -0.9293
C -0.9174 -1.6344 -2.8854
H 1.4344 -1.9379 -1.2411
C -1.4926 0.4791 -2.6603
N 4.2631 -1.2854 1.4941
H -0.4634 -0.1798 -4.5222
C 1.9269 0.1000 1.4251
SMILES: CN[C@@]12CC[C@@H]1CC[C@@H]2Cc1cnnc2c1[C@@H](N(C)C)C2